## Bond lengths and angles (computed, gas phase, atoms numbered as in the SMILES, hydrogens last)

### C=C[C@@H](N/C=C\c1ccc(C(F)(F)F)cc1)SC

| bond | length (Å) |
| --- | --- |
| C1=C2 | 1.332 |
| C2-C3 | 1.497 |
| C3-N4 | 1.439 |
| N4-C5 | 1.386 |
| C5=C6 | 1.345 |
| C6-C7 | 1.464 |
| C7:C8 | 1.401 |
| C8:C9 | 1.390 |
| C9:C10 | 1.388 |
| C10-C11 | 1.498 |
| C11-F12 | 1.337 |
| C11-F13 | 1.338 |
| C11-F14 | 1.342 |
| C10:C15 | 1.393 |
| C15:C16 | 1.385 |
| C3-S17 | 1.846 |
| S17-C18 | 1.800 |
| C16:C7 | 1.402 |
| C1-H19 | 1.080 |
| C1-H20 | 1.081 |
| C2-H21 | 1.082 |
| C3-H22 | 1.092 |
| N4-H23 | 1.011 |
| C5-H24 | 1.082 |
| C6-H25 | 1.081 |
| C8-H26 | 1.082 |
| C9-H27 | 1.080 |
| C15-H28 | 1.081 |
| C16-H29 | 1.082 |
| C18-H30 | 1.089 |
| C18-H31 | 1.087 |
| C18-H32 | 1.088 |

| angle | value (degrees) |
| --- | --- |
| C1-C2-C3 | 125.7 |
| C2-C3-N4 | 112.0 |
| C2-C3-S17 | 109.5 |
| N4-C3-S17 | 114.0 |
| C3-N4-C5 | 117.2 |
| N4-C5-C6 | 126.8 |
| C5-C6-C7 | 126.1 |
| C6-C7-C8 | 122.7 |
| C6-C7-C16 | 119.3 |
| C8-C7-C16 | 118.0 |
| C7-C8-C9 | 121.0 |
| C8-C9-C10 | 119.9 |
| C9-C10-C11 | 120.3 |
| C9-C10-C15 | 120.0 |

### C[C@@H](C(=O)c1ncnn1C)c1ncnc(/C=N/O)n1

| bond | length (Å) |
| --- | --- |
| C1-C2 | 1.524 |
| C2-C3 | 1.518 |
| C3=O4 | 1.212 |
| C3-C5 | 1.478 |
| C5:N6 | 1.328 |
| N6:C7 | 1.350 |
| C7:N8 | 1.327 |
| N8:N9 | 1.344 |
| N9-C10 | 1.451 |
| C2-C11 | 1.502 |
| C11:N12 | 1.337 |
| N12:C13 | 1.328 |
| C13:N14 | 1.333 |
| N14:C15 | 1.335 |
| C15-C16 | 1.468 |
| C16=N17 | 1.277 |
| N17-O18 | 1.386 |
| C15:N19 | 1.334 |
| N9:C5 | 1.345 |
| N19:C11 | 1.330 |
| C1-H20 | 1.088 |
| C1-H21 | 1.087 |
| C1-H22 | 1.088 |
| C2-H23 | 1.092 |
| C7-H24 | 1.075 |
| C10-H25 | 1.084 |
| C10-H26 | 1.085 |
| C10-H27 | 1.085 |
| C13-H28 | 1.082 |
| C16-H29 | 1.084 |
| O18-H30 | 0.960 |

| angle | value (degrees) |
| --- | --- |
| C1-C2-C3 | 111.4 |
| C1-C2-C11 | 110.3 |
| C3-C2-C11 | 109.5 |
| C2-C3-O4 | 123.4 |
| C2-C3-C5 | 115.5 |
| O4-C3-C5 | 121.2 |
| C3-C5-N6 | 125.1 |
| C3-C5-N9 | 124.5 |
| N6-C5-N9 | 110.4 |
| C5-N6-C7 | 102.4 |
| N6-C7-N8 | 114.8 |
| C7-N8-N9 | 102.9 |
| N8-N9-C10 | 120.5 |
| N8-N9-C5 | 109.4 |

### C[C@@H](C(=O)c1ncnn1C)c1ncnc(/C=N\O)n1

| bond | length (Å) |
| --- | --- |
| C1-C2 | 1.525 |
| C2-C3 | 1.521 |
| C3=O4 | 1.212 |
| C3-C5 | 1.476 |
| C5:N6 | 1.329 |
| N6:C7 | 1.349 |
| C7:N8 | 1.328 |
| N8:N9 | 1.343 |
| N9-C10 | 1.454 |
| C2-C11 | 1.502 |
| C11:N12 | 1.330 |
| N12:C13 | 1.334 |
| C13:N14 | 1.329 |
| N14:C15 | 1.337 |
| C15-C16 | 1.463 |
| C16=N17 | 1.291 |
| N17-O18 | 1.362 |
| C15:N19 | 1.339 |
| N9:C5 | 1.346 |
| N19:C11 | 1.335 |
| C1-H20 | 1.088 |
| C1-H21 | 1.088 |
| C1-H22 | 1.087 |
| C2-H23 | 1.091 |
| C7-H24 | 1.075 |
| C10-H25 | 1.084 |
| C10-H26 | 1.084 |
| C10-H27 | 1.087 |
| C13-H28 | 1.082 |
| C16-H29 | 1.080 |
| O18-H30 | 0.983 |

| angle | value (degrees) |
| --- | --- |
| C1-C2-C3 | 111.5 |
| C1-C2-C11 | 110.3 |
| C3-C2-C11 | 109.1 |
| C2-C3-O4 | 123.1 |
| C2-C3-C5 | 115.3 |
| O4-C3-C5 | 121.6 |
| C3-C5-N6 | 124.4 |
| C3-C5-N9 | 125.1 |
| N6-C5-N9 | 110.4 |
| C5-N6-C7 | 102.4 |
| N6-C7-N8 | 114.8 |
| C7-N8-N9 | 103.0 |
| N8-N9-C10 | 120.3 |
| N8-N9-C5 | 109.3 |

### Clc1ccc(CC(Br)Br)cc1

| bond | length (Å) |
| --- | --- |
| Cl1-C2 | 1.730 |
| C2:C3 | 1.388 |
| C3:C4 | 1.390 |
| C4:C5 | 1.393 |
| C5-C6 | 1.504 |
| C6-C7 | 1.520 |
| C7-Br8 | 1.937 |
| C7-Br9 | 1.935 |
| C5:C10 | 1.395 |
| C10:C11 | 1.389 |
| C11:C2 | 1.388 |
| C3-H12 | 1.080 |
| C4-H13 | 1.081 |
| C6-H14 | 1.089 |
| C6-H15 | 1.091 |
| C7-H16 | 1.084 |
| C10-H17 | 1.083 |
| C11-H18 | 1.080 |

| angle | value (degrees) |
| --- | --- |
| Cl1-C2-C3 | 119.5 |
| Cl1-C2-C11 | 119.4 |
| C3-C2-C11 | 121.1 |
| C2-C3-C4 | 119.2 |
| C3-C4-C5 | 120.9 |
| C4-C5-C6 | 121.3 |
| C4-C5-C10 | 118.7 |
| C6-C5-C10 | 120.0 |
| C5-C6-C7 | 111.8 |
| C6-C7-Br8 | 110.4 |
| C6-C7-Br9 | 111.6 |
| Br8-C7-Br9 | 110.2 |
| C5-C10-C11 | 121.1 |
| C10-C11-C2 | 119.0 |

### C=C[C@@H](N)C(=O)OCCC

| bond | length (Å) |
| --- | --- |
| C1=C2 | 1.330 |
| C2-C3 | 1.508 |
| C3-N4 | 1.445 |
| C3-C5 | 1.528 |
| C5=O6 | 1.204 |
| C5-O7 | 1.340 |
| O7-C8 | 1.441 |
| C8-C9 | 1.510 |
| C9-C10 | 1.522 |
| C1-H11 | 1.080 |
| C1-H12 | 1.080 |
| C2-H13 | 1.082 |
| C3-H14 | 1.094 |
| N4-H15 | 1.011 |
| N4-H16 | 1.014 |
| C8-H17 | 1.089 |
| C8-H18 | 1.090 |
| C9-H19 | 1.091 |
| C9-H20 | 1.091 |
| C10-H21 | 1.090 |
| C10-H22 | 1.088 |
| C10-H23 | 1.088 |

| angle | value (degrees) |
| --- | --- |
| C1-C2-C3 | 124.0 |
| C2-C3-N4 | 112.2 |
| C2-C3-C5 | 108.6 |
| N4-C3-C5 | 113.2 |
| C3-C5-O6 | 124.7 |
| C3-C5-O7 | 111.2 |
| O6-C5-O7 | 124.2 |
| C5-O7-C8 | 115.4 |
| O7-C8-C9 | 107.5 |
| C8-C9-C10 | 112.7 |

### CCNS(=O)(=O)CS

| bond | length (Å) |
| --- | --- |
| C1-C2 | 1.515 |
| C2-N3 | 1.464 |
| N3-S4 | 1.624 |
| S4=O5 | 1.427 |
| S4=O6 | 1.426 |
| S4-C7 | 1.786 |
| C7-S8 | 1.798 |
| C1-H9 | 1.088 |
| C1-H10 | 1.090 |
| C1-H11 | 1.088 |
| C2-H12 | 1.095 |
| C2-H13 | 1.088 |
| N3-H14 | 1.012 |
| C7-H15 | 1.088 |
| C7-H16 | 1.088 |
| S8-H17 | 1.338 |

| angle | value (degrees) |
| --- | --- |
| C1-C2-N3 | 109.5 |
| C2-N3-S4 | 119.4 |
| N3-S4-O5 | 106.6 |
| N3-S4-O6 | 107.9 |
| N3-S4-C7 | 106.7 |
| O5-S4-O6 | 121.9 |
| O5-S4-C7 | 106.9 |
| O6-S4-C7 | 105.9 |
| S4-C7-S8 | 113.2 |